Geometry (calculated, gas phase, Å, at the energy minimum):

**COCC[C@@](O)(C#N)c1ccc(N)cc1, C11H14N2O2**

Rotational constants (GHz): 1.539, 0.293, 0.274

29
C11H14N2O2
C 2.1881 -2.0197 -3.6359
O 1.8069 -1.6185 -2.3348
C 0.4351 -1.8803 -2.0835
C 0.0618 -1.3044 -0.7341
C 0.3093 0.2115 -0.6025
O 1.6877 0.5009 -0.6283
C -0.3605 0.8927 -1.7446
N -0.8843 1.3667 -2.6608
C -0.2695 0.7203 0.7041
C 0.5474 0.8546 1.8219
C 0.0164 1.2580 3.0397
C -1.3448 1.5370 3.1662
N -1.8886 1.8899 4.4023
C -2.1630 1.4007 2.0429
C -1.6281 0.9997 0.8282
H 2.0162 -3.0900 -3.7734
H 3.2474 -1.8088 -3.7431
H 1.6262 -1.4672 -4.3923
H 0.2577 -2.9605 -2.0927
H -0.1738 -1.4279 -2.8740
H -0.9942 -1.5054 -0.5508
H 0.6387 -1.7798 0.0599
H 2.0733 -0.0704 -1.3082
H 1.6047 0.6568 1.7311
H 0.6643 1.3608 3.9006
H -1.2340 2.3214 5.0331
H -2.7410 2.4210 4.3421
H -3.2204 1.6179 2.1207
H -2.2788 0.9231 -0.0338

**NCS[C@@]12CCOC[C@@]1(CCO)[C@@](N)(C(F)F)CC[C@H](O)C2, C14H26F2N2O3S**

Rotational constants (GHz): 0.296, 0.250, 0.219

48
C14H26F2N2O3S
N 1.8856 -1.7622 3.1377
C 0.4756 -1.4341 3.2753
S -0.0481 -0.0809 2.2066
C 0.2544 -0.6528 0.4593
C -0.0727 -2.1576 0.4141
C -1.5434 -2.4540 0.6201
O -2.3300 -1.7523 -0.3212
C -2.1610 -0.3518 -0.1840
C -0.7287 0.0969 -0.5461
C -0.3933 -0.4003 -1.9901
C -1.5379 -0.6238 -2.9659
O -0.9108 -1.1019 -4.1587
C -0.6186 1.6812 -0.5734
N -1.3350 2.1599 -1.7606
C -1.2360 2.3941 0.6474
F -2.5941 2.2555 0.6475
F -1.0072 3.7360 0.5364
C 0.8272 2.1923 -0.7386
C 1.7572 2.0730 0.4637
C 2.4916 0.7476 0.5820
O 3.6863 0.8875 -0.1924
C 1.7360 -0.4834 0.0876
H 2.4513 -0.9672 3.4062
H 2.1231 -2.5259 3.7591
H 0.1864 -1.0586 4.2623
H -0.1149 -2.3274 3.0809
H 0.2320 -2.5559 -0.5531
H 0.5394 -2.6737 1.1530
H -1.8603 -2.1836 1.6339
H -1.7477 -3.5118 0.4641
H -2.4169 -0.0606 0.8351
H -2.8867 0.1009 -0.8567
H 0.2805 0.3026 -2.4728
H 0.1335 -1.3493 -1.9518
H -2.2361 -1.3679 -2.5850
H -2.0614 0.3092 -3.1670
H -1.5936 -1.2425 -4.8156
H -2.3346 2.0626 -1.6318
H -1.1620 3.1519 -1.8653
H -0.8788 2.0849 1.6222
H 1.2768 1.7092 -1.6045
H 0.7428 3.2473 -0.9984
H 2.5294 2.8386 0.3850
H 1.2253 2.2714 1.3921
H 2.7649 0.6034 1.6305
H 4.1199 0.0321 -0.2330
H 2.2685 -1.3602 0.4635
H 1.8220 -0.4987 -0.9998

**NCS[C@@]12CCOC[C@@]1(CCO)[C@](N)(C(F)F)CC[C@@H](O)C2, C14H26F2N2O3S**

Rotational constants (GHz): 0.350, 0.231, 0.207

48
C14H26F2N2O3S
N 2.6691 0.2568 3.1018
C 2.3029 -0.9829 2.4099
S 0.5645 -0.9558 1.9093
C 0.6431 -0.4618 0.1008
C 1.4354 -1.5944 -0.5961
C 0.7046 -2.9164 -0.6616
O -0.5424 -2.7569 -1.3030
C -1.3608 -1.8548 -0.5864
C -0.8083 -0.4078 -0.5487
C -0.7869 0.1585 -1.9971
C 0.1062 -0.3786 -3.1082
O -0.4032 0.2339 -4.2929
C -1.8399 0.4951 0.2544
N -2.1167 -0.1322 1.5460
C -3.2312 0.7047 -0.4021
F -3.8561 -0.4606 -0.7330
F -3.2333 1.4729 -1.5201
C -1.3900 1.9479 0.5021
C -0.1741 2.1950 1.3809
C 1.1399 2.1451 0.6157
O 2.2096 2.5494 1.4484
C 1.4698 0.8154 -0.1016
H 2.0698 0.3796 3.9090
H 3.6208 0.1933 3.4459
H 2.9724 -1.1116 1.5633
H 2.3970 -1.8670 3.0448
H 2.3850 -1.7381 -0.0815
H 1.6931 -1.2837 -1.6051
H 1.2694 -3.6360 -1.2524
H 0.5565 -3.3249 0.3435
H -2.3159 -1.8718 -1.0962
H -1.4901 -2.2283 0.4343
H -1.7927 0.0224 -2.3903
H -0.6261 1.2361 -1.9685
H 0.0453 -1.4634 -3.1760
H 1.1492 -0.0834 -2.9761
H 0.1099 -0.0843 -5.0367
H -2.7956 -0.8771 1.4655
H -2.4673 0.5442 2.2116
H -3.8653 1.2035 0.3325
H -1.2537 2.4470 -0.4575
H -2.2476 2.4470 0.9650
H -0.2442 3.2056 1.7859
H -0.1508 1.5083 2.2243
H 1.0837 2.9183 -0.1549
H 2.3952 1.8136 2.0602
H 1.4987 0.9987 -1.1772
H 2.5013 0.5795 0.1684

**CC(=O)c1ccccc1/N=N/[C@@H]1CCc2nccnc21, C15H14N4O**

Rotational constants (GHz): 0.676, 0.190, 0.164

34
C15H14N4O
C 2.6436 -1.2125 0.4684
C 2.9451 -1.4989 -0.9773
O 3.9412 -2.1195 -1.2915
C 2.0498 -0.9759 -2.0709
C 2.6471 -0.7849 -3.3192
C 1.9254 -0.2846 -4.3918
C 0.5788 0.0326 -4.2332
C -0.0326 -0.1450 -3.0023
C 0.6989 -0.6395 -1.9235
N 0.0514 -0.9090 -0.6771
N -0.8375 -0.0867 -0.3912
C -1.4766 -0.3913 0.8864
C -3.0038 -0.2170 0.8083
C -3.4415 0.3449 2.1763
C -2.2035 1.0438 2.6534
N -2.1209 1.9194 3.6466
C -0.8842 2.3828 3.8728
C 0.2229 1.9751 3.1354
N 0.1380 1.0808 2.1413
C -1.0889 0.6349 1.9201
H 1.8782 -1.9033 0.8183
H 3.5561 -1.3607 1.0389
H 2.2508 -0.2085 0.6181
H 3.6909 -1.0431 -3.4217
H 2.4064 -0.1501 -5.3497
H 0.0057 0.4093 -5.0683
H -1.0797 0.0775 -2.8594
H -1.1782 -1.3907 1.2166
H -3.5104 -1.1413 0.5428
H -3.2063 0.5191 0.0299
H -4.2952 1.0152 2.1105
H -3.7025 -0.4547 2.8724
H -0.7716 3.1047 4.6699
H 1.2031 2.3774 3.3507

**CCC(=O)O/N=C/[S@@](C)=O, C5H9NO3S**

Rotational constants (GHz): 3.972, 0.412, 0.385

19
C5H9NO3S
C -2.3628 0.8096 -2.8402
C -2.2371 0.4721 -1.3660
C -0.8260 0.1120 -0.9907
O 0.0984 -0.0400 -1.7265
O -0.7576 -0.0238 0.3825
N 0.5161 -0.4502 0.8073
C 0.5751 -0.4200 2.0740
S 2.0460 -0.9943 2.9254
C 3.1919 -0.7820 1.5654
O 2.3405 0.0362 3.9443
H -2.0450 -0.0276 -3.4565
H -3.3953 1.0497 -3.0836
H -1.7395 1.6631 -3.0967
H -2.8668 -0.3774 -1.0959
H -2.5554 1.2981 -0.7301
H -0.2283 -0.0893 2.7266
H 4.1602 -1.0922 1.9494
H 2.8819 -1.4098 0.7340
H 3.2039 0.2656 1.2773

**CCC(=O)O/N=C\[S@@](C)=O, C5H9NO3S**

Rotational constants (GHz): 3.302, 0.494, 0.458

19
C5H9NO3S
C 2.3304 -2.1764 1.5856
C 1.2817 -1.1008 1.3666
C 1.1657 -0.7494 -0.0892
O 1.7748 -1.2483 -0.9859
O 0.2701 0.2470 -0.4437
N -0.4639 0.7690 0.6392
C -1.2230 1.7018 0.2270
S -1.3013 2.4041 -1.4332
C -2.2065 1.0234 -2.1551
O -2.2414 3.5372 -1.3146
H 2.3859 -2.4318 2.6415
H 2.0896 -3.0748 1.0225
H 3.3101 -1.8366 1.2586
H 1.5080 -0.1905 1.9212
H 0.2981 -1.4137 1.7169
H -1.8496 2.2049 0.9550
H -1.5866 0.1314 -2.1093
H -2.3999 1.3042 -3.1873
H -3.1421 0.8991 -1.6157